A relaxed molecule, calculated positions (Å). Atoms in the order of the SMILES, hydrogens last

C1: at (1.847, -0.272, 1.043)
C2: at (1.077, 0.862, 0.433)
O3: at (1.261, 2.026, 0.708)
C4: at (0.029, 0.523, -0.589)
O5: at (0.025, -0.793, -1.120)
C6: at (-1.039, -0.436, -0.244)
C7: at (-2.362, -0.259, -0.906)
O8: at (-3.409, -0.407, -0.328)
H9: at (1.180, -1.038, 1.433)
H10: at (2.482, 0.114, 1.834)
H11: at (2.454, -0.746, 0.273)
H12: at (-0.192, 1.319, -1.292)
H13: at (-1.046, -0.915, 0.727)
H14: at (-2.305, 0.026, -1.971)

SMILES: CC(=O)[C@H]1O[C@@H]1C=O